Acidities (computed, gas phase, 298.15 K, machine-learned potential, ±2 kJ/mol)

CC(=O)C1CCN(O)CC1

ion formed: atom, deprotonation enthalpy (kJ/mol)
[CH2-]C(=O)C1CCN(O)CC1: C, 1518.7
CC(=O)[C-]1CCN(O)CC1: C, 1524.2
CC(=O)C1CCN([O-])CC1: O, 1549.7

c1ccc(Cc2nc(-c3ccccc3)c[nH]2)cc1

c1ccc(Cc2nc(-c3ccccc3)c[n-]2)cc1: N, 1423.0